Bond lengths and angles (computed, gas phase, atoms numbered as in the SMILES, hydrogens last)

OC[C@@H]1[C@@H](/C(Br)=N/[C@@H]2COc3ncnnc3C2)NC[C@@H]1Cl:

bond: length (Å)
O1-C2: 1.413
C2-C3: 1.526
C3-C4: 1.541
C4-C5: 1.511
C5-Br6: 1.937
C5=N7: 1.251
N7-C8: 1.446
C8-C9: 1.519
C9-O10: 1.430
O10-C11: 1.339
C11:N12: 1.312
N12:C13: 1.338
C13:N14: 1.325
N14:N15: 1.337
N15:C16: 1.321
C16-C17: 1.499
C4-N18: 1.473
N18-C19: 1.462
C19-C20: 1.521
C20-Cl21: 1.806
C20-C3: 1.523
C17-C8: 1.523
C16:C11: 1.413

angle: value (degrees)
O1-C2-C3: 114.5
C2-C3-C4: 114.2
C2-C3-C20: 118.6
C4-C3-C20: 103.5
C3-C4-C5: 112.3
C3-C4-N18: 107.0
C5-C4-N18: 110.5
C4-C5-Br6: 111.9
C4-C5-N7: 124.3
Br6-C5-N7: 123.8
C5-N7-C8: 123.2
N7-C8-C9: 107.5
N7-C8-C17: 110.0
C9-C8-C17: 108.7

OC[C@@H]1[C@@H](Cl)CN[C@H]1/C(Br)=N/[C@@H]1COc2ncnnc2C1:

bond: length (Å)
O1-C2: 1.413
C2-C3: 1.528
C3-C4: 1.534
C4-Cl5: 1.799
C4-C6: 1.536
C6-N7: 1.477
N7-C8: 1.454
C8-C9: 1.517
C9-Br10: 1.948
C9=N11: 1.246
N11-C12: 1.448
C12-C13: 1.518
C13-O14: 1.433
O14-C15: 1.336
C15:N16: 1.312
N16:C17: 1.339
C17:N18: 1.324
N18:N19: 1.338
N19:C20: 1.319
C20-C21: 1.497
C8-C3: 1.535
C21-C12: 1.524
C20:C15: 1.413

angle: value (degrees)
O1-C2-C3: 113.5
C2-C3-C4: 110.8
C2-C3-C8: 111.1
C4-C3-C8: 102.6
C3-C4-Cl5: 110.9
C3-C4-C6: 105.5
Cl5-C4-C6: 111.3
C4-C6-N7: 104.6
C6-N7-C8: 107.2
N7-C8-C9: 113.0
N7-C8-C3: 101.7
C9-C8-C3: 112.5
C8-C9-Br10: 112.6
C8-C9-N11: 123.2

OC[C@@H]1[C@@H](F)N[C@H](B(O)O)[C@]1(Oc1nnon1)C(F)F:

bond: length (Å)
O1-C2: 1.417
C2-C3: 1.529
C3-C4: 1.528
C4-F5: 1.404
C4-N6: 1.423
N6-C7: 1.471
C7-B8: 1.594
B8-O9: 1.362
B8-O10: 1.351
C7-C11: 1.545
C11-O12: 1.435
O12-C13: 1.327
C13:N14: 1.379
N14:N15: 1.257
N15:O16: 1.381
O16:N17: 1.360
C11-C18: 1.526
C18-F19: 1.352
C18-F20: 1.358
C11-C3: 1.558
N17:C13: 1.300

angle: value (degrees)
O1-C2-C3: 109.8
C2-C3-C4: 110.7
C2-C3-C11: 118.4
C4-C3-C11: 104.3
C3-C4-F5: 108.7
C3-C4-N6: 104.5
F5-C4-N6: 110.7
C4-N6-C7: 106.4
N6-C7-B8: 111.2
N6-C7-C11: 100.0
B8-C7-C11: 118.4
C7-B8-O9: 120.1
C7-B8-O10: 119.0
O9-B8-O10: 120.8